## Reaction enthalpies from bond strengths (computed, gas phase, 298.15 K, bond dissociation enthalpies in kJ/mol, ±2 kJ/mol)

CC(CCN)N(C)C + hydrogen bromide (Br) -> CC(C(Br)CN)N(C)C + hydrogen ([H][H]); broken C-H in CC(CCN)N(C)C 414.1, Br-H in hydrogen bromide (Br) 364.7; formed C-Br in CC(C(Br)CN)N(C)C 296.8, H-H in hydrogen ([H][H]) 435.4; ΔH 778.8 - 732.2 = 46.6 kJ/mol